## Effects of one substituent (computed, gas phase, 298.15 K, from a machine-learned potential, ±2 kJ/mol)

### Bond dissociation enthalpy

substituent: molecule; product; bond dissociation enthalpy (kJ/mol)
dimethylamino: CN(C)c1cccc(OCO)c1; CN(C)c1cccc(O[CH]O)c1 + [H]; 403.3
aminomethyl: NCc1cccc(OCO)c1; NCc1cccc(O[CH]O)c1 + [H]; 403.6
acetoxy: CC(=O)Oc1cccc(OCO)c1; CC(=O)Oc1cccc(O[CH]O)c1 + [H]; 403.9
amino: Nc1cccc(OCO)c1; Nc1cccc(O[CH]O)c1 + [H]; 403.9
benzyl: OCOc1cccc(Cc2ccccc2)c1; O[CH]Oc1cccc(Cc2ccccc2)c1 + [H]; 403.9
hydroxymethyl: OCOc1cccc(CO)c1; O[CH]Oc1cccc(CO)c1 + [H]; 403.9
hydroxy: OCOc1cccc(O)c1; O[CH]Oc1cccc(O)c1 + [H]; 404.0
methoxy: COc1cccc(OCO)c1; COc1cccc(O[CH]O)c1 + [H]; 404.1
ethyl: CCc1cccc(OCO)c1; CCc1cccc(O[CH]O)c1 + [H]; 404.1
H: OCOc1ccccc1; O[CH]Oc1ccccc1 + [H]; 404.2
acetamido: CC(=O)Nc1cccc(OCO)c1; CC(=O)Nc1cccc(O[CH]O)c1 + [H]; 404.2
tert-butyl: CC(C)(C)c1cccc(OCO)c1; CC(C)(C)c1cccc(O[CH]O)c1 + [H]; 404.3
vinyl: C=Cc1cccc(OCO)c1; C=Cc1cccc(O[CH]O)c1 + [H]; 404.6
isopropyl: CC(C)c1cccc(OCO)c1; CC(C)c1cccc(O[CH]O)c1 + [H]; 404.8
phenyl: OCOc1cccc(-c2ccccc2)c1; O[CH]Oc1cccc(-c2ccccc2)c1 + [H]; 404.9
mercapto: OCOc1cccc(S)c1; O[CH]Oc1cccc(S)c1 + [H]; 405.0
ethynyl: C#Cc1cccc(OCO)c1; C#Cc1cccc(O[CH]O)c1 + [H]; 405.0
fluoro: OCOc1cccc(F)c1; O[CH]Oc1cccc(F)c1 + [H]; 405.2
carbamoyl: NC(=O)c1cccc(OCO)c1; NC(=O)c1cccc(O[CH]O)c1 + [H]; 405.4
bromo: OCOc1cccc(Br)c1; O[CH]Oc1cccc(Br)c1 + [H]; 405.6
chloro: OCOc1cccc(Cl)c1; O[CH]Oc1cccc(Cl)c1 + [H]; 405.6
carboxy: O=C(O)c1cccc(OCO)c1; O=C(O)c1cccc(O[CH]O)c1 + [H]; 405.8
acetyl: CC(=O)c1cccc(OCO)c1; CC(=O)c1cccc(O[CH]O)c1 + [H]; 405.9
methyl: Cc1cccc(OCO)c1; Cc1cccc(O[CH]O)c1 + [H]; 406.4
methylthio: CSc1cccc(OCO)c1; CSc1cccc(O[CH]O)c1 + [H]; 406.6
nitro: O=[N+]([O-])c1cccc(OCO)c1; O=[N+]([O-])c1cccc(O[CH]O)c1 + [H]; 406.8
formyl: O=Cc1cccc(OCO)c1; O=Cc1cccc(O[CH]O)c1 + [H]; 406.9
methylsulfonyl: CS(=O)(=O)c1cccc(OCO)c1; CS(=O)(=O)c1cccc(O[CH]O)c1 + [H]; 406.9
cyano: N#Cc1cccc(OCO)c1; N#Cc1cccc(O[CH]O)c1 + [H]; 407.1
cyclopropyl: OCOc1cccc(C2CC2)c1; O[CH]Oc1cccc(C2CC2)c1 + [H]; 408.7
methoxycarbonyl: COC(=O)c1cccc(OCO)c1; COC(=O)c1cccc(O[CH]O)c1 + [H]; 409.2
trifluoromethyl: OCOc1cccc(C(F)(F)F)c1; O[CH]Oc1cccc(C(F)(F)F)c1 + [H]; 410.2

substituent: molecule; product; bond dissociation enthalpy (kJ/mol)
H: CC(=N)OCCF; CC(=[N])OCCF + [H]; 412.3
tert-butyl: CC(C)(C)CC(=N)OCCF; CC(C)(C)CC(=[N])OCCF + [H]; 412.5
4-nitrophenyl: N=C(Cc1ccc([N+](=O)[O-])cc1)OCCF; [N]=C(Cc1ccc([N+](=O)[O-])cc1)OCCF + [H]; 415.0
4-cyanophenyl: N#Cc1ccc(CC(=N)OCCF)cc1; [N]=C(Cc1ccc(C#N)cc1)OCCF + [H]; 415.1
vinyl: C=CCC(=N)OCCF; C=CCC(=[N])OCCF + [H]; 416.0
trifluoromethyl: N=C(CC(F)(F)F)OCCF; [N]=C(CC(F)(F)F)OCCF + [H]; 416.8
4-methylphenyl: Cc1ccc(CC(=N)OCCF)cc1; Cc1ccc(CC(=[N])OCCF)cc1 + [H]; 417.0
nitro: N=C(C[N+](=O)[O-])OCCF; [N]=C(C[N+](=O)[O-])OCCF + [H]; 418.8
phenoxy: N=C(COc1ccccc1)OCCF; [N]=C(COc1ccccc1)OCCF + [H]; 425.4

### Deprotonation enthalpy

substituent: molecule; product; deprotonation enthalpy (kJ/mol)
methylsulfonyl: CC(C)(C)c1ccc(S(C)(=O)=O)[nH]1; CC(C)(C)c1ccc(S(C)(=O)=O)[n-]1; 1409.9
cyano: CC(C)(C)c1ccc(C#N)[nH]1; CC(C)(C)c1ccc(C#N)[n-]1; 1411.7
carboxy: CC(C)(C)c1ccc(C(=O)O)[nH]1; CC(C)(C)c1ccc(C(=O)O)[n-]1; 1414.7
4-chlorophenyl: CC(C)(C)c1ccc(-c2ccc(Cl)cc2)[nH]1; CC(C)(C)c1ccc(-c2ccc(Cl)cc2)[n-]1; 1433.2
acetoxy: CC(=O)Oc1ccc(C(C)(C)C)[nH]1; CC(=O)Oc1ccc(C(C)(C)C)[n-]1; 1437.6
phenyl: CC(C)(C)c1ccc(-c2ccccc2)[nH]1; CC(C)(C)c1ccc(-c2ccccc2)[n-]1; 1450.2
acetamido: CC(=O)Nc1ccc(C(C)(C)C)[nH]1; CC(=O)Nc1ccc(C(C)(C)C)[n-]1; 1452.3
methoxycarbonyl: COC(=O)c1ccc(C(C)(C)C)[nH]1; COC(=O)c1ccc(C(C)(C)C)[n-]1; 1454.4
mercapto: CC(C)(C)c1ccc(S)[nH]1; CC(C)(C)c1ccc(S)[n-]1; 1456.2
hydroxymethyl: CC(C)(C)c1ccc(CO)[nH]1; CC(C)(C)c1ccc(CO)[n-]1; 1459.4
tert-butyl: CC(C)(C)c1ccc(C(C)(C)C)[nH]1; CC(C)(C)c1ccc(C(C)(C)C)[n-]1; 1477.3
H: CC(C)(C)c1ccc[nH]1; CC(C)(C)c1ccc[n-]1; 1489.7
methyl: Cc1ccc(C(C)(C)C)[nH]1; Cc1ccc(C(C)(C)C)[n-]1; 1490.4